Conformers (computed, gas phase, atoms numbered as in the SMILES, hydrogens last, from a machine-learned potential, ±0.1 kcal/mol)

CSc1ccc(F)c(C(=O)O)c1

conformer: shape, ΔE (kcal/mol)
1: C1-S2-C3-C4 179°; C6-C8-C9-O10 -176°; C8-C9-O11-H18 180°, 0.00
2: C1-S2-C3-C4 -179°; C6-C8-C9-O10 -179°; C8-C9-O11-H18 0°, 1.00
3: C1-S2-C3-C4 63°; C6-C8-C9-O10 -177°; C8-C9-O11-H18 179°, 1.39
4: C1-S2-C3-C4 -130°; C6-C8-C9-O10 -4°; C8-C9-O11-H18 179°, 1.82
5: C1-S2-C3-C4 -60°; C6-C8-C9-O10 0°; C8-C9-O11-H18 180°, 1.96

CSc1ccc(F)c(NC(=O)c2ncccc2N)n1

1: C1-S2-C3-C4 179°; C6-C8-N9-C10 -53°; C8-N9-C10-O11 6°; N9-C10-C12-N13 2°; C16-C17-N18-H29 -19°; hydrogen bond N18-H···O11 1.92 Å, 0.00
2: C1-S2-C3-C4 180°; C6-C8-N9-C10 -167°; C8-N9-C10-O11 0°; N9-C10-C12-N13 -3°; C16-C17-N18-H29 -19°; hydrogen bond N9-H···N13 2.06 Å; hydrogen bond N18-H···O11 1.92 Å, 0.05

CSc1ccc(F)c2nncc(S(N)(=O)=O)c12

1: C1-S2-C3-C4 -88°; C11-C12-S13-N14 -119°; C12-S13-N14-H24 -97°, 0.00
2: C1-S2-C3-C4 -84°; C11-C12-S13-N14 -116°; C12-S13-N14-H24 -95°, 0.01
3: C1-S2-C3-C4 62°; C11-C12-S13-N14 -105°; C12-S13-N14-H24 -94°, 1.32
4: C1-S2-C3-C4 -84°; C11-C12-S13-N14 1°; C12-S13-N14-H24 -116°, 3.27

CSc1ccc(F)cc1S(C)(=O)=O

1: C1-S2-C3-C4 95°; C8-C9-S10-C11 115°, 0.00
2: C1-S2-C3-C4 -18°; C8-C9-S10-C11 107°, 0.45
3: C1-S2-C3-C4 -90°; C8-C9-S10-C11 2°, 5.15